# Enthalpies of isomers (computed, isolated molecules, 298.15 K, from a machine-learned potential, ±1.1 kJ/mol)

## C17H19N5O2

isomer                                         ΔH relative to the lowest isomer listed (kJ/mol)
CO[C@@H]1CCCc2c(/C=N\c3ccc(N)cc3C(N)=O)ncnc21  10.8
CO[C@@H]1CCCc2c(/C=N/c3ccc(N)cc3C(N)=O)ncnc21  0.0

## C16H16N6S

isomer                                            ΔH relative to the lowest isomer listed (kJ/mol)
N#Cc1nccc(C#C[C@H]2CC[C@](N)(Sc3cc[nH]n3)CC2)n1   1.9
N#Cc1nccc(C#C[C@H]2CC[C@@](N)(Sc3cc[nH]n3)CC2)n1  0.0

## C10H10O3S

isomer                                ΔH relative to the lowest isomer listed (kJ/mol)
O=C(/C=C/[C@@H](O)[C@@H]1CO1)c1cccs1  0.0
O=C(/C=C\[C@@H](O)[C@@H]1CO1)c1cccs1  3.5
O=C(/C=C\[C@@H](O)[C@H]1CO1)c1cccs1   5.9
O=C(/C=C/[C@@H](O)[C@H]1CO1)c1cccs1   3.3

## C7H9F2NO3

isomer                    ΔH relative to the lowest isomer listed (kJ/mol)
CC(=O)N/C=C/C(=O)OCC(F)F  20.6
CC(=O)N/C=C\C(=O)OCC(F)F  0.0

## C16H18N4O

isomer                             ΔH relative to the lowest isomer listed (kJ/mol)
CCc1cccnc1C(=O)c1ccccc1/C(=C/N)NN  5.1
CCc1cccnc1C(=O)c1ccccc1/C(=C\N)NN  0.0

## C13H21F3N2O

isomer                                              ΔH relative to the lowest isomer listed (kJ/mol)
FC[C@@H]1CCCO[C@@H](/C=N/[C@H]2CCCN2)[C@H]1C(F)F    4.8
FC[C@@H]1CCCO[C@@H](/C=N/[C@@H]2CCCN2)[C@H]1C(F)F   2.1
FC[C@@H]1CCCO[C@@H](/C=N/[C@H]2CCCN2)[C@@H]1C(F)F   0.0
FC[C@@H]1CCCO[C@@H](/C=N\[C@@H]2CCCN2)[C@@H]1C(F)F  26.6

## C9H9NO3S2

isomer                                      ΔH relative to the lowest isomer listed (kJ/mol)
C[S@@](=O)[C@H]1C(=O)NC(=O)[C@H]1c1cccs1    12.4
C[S@@](=O)[C@@H]1C(=O)NC(=O)[C@H]1c1cccs1   3.0
C[S@@](=O)[C@@H]1C(=O)NC(=O)[C@@H]1c1cccs1  3.8
C[S@@](=O)[C@H]1C(=O)NC(=O)[C@@H]1c1cccs1   0.0

## C10H16OS

isomer                     ΔH relative to the lowest isomer listed (kJ/mol)
C=C[C@@H](S/C=C\OC)C1CCC1  4.8
C=C[C@@H](S/C=C/OC)C1CCC1  0.0